# Computed electron affinities of radicals (isolated molecules, 298.15 K, ±0.5 kcal/mol)

radical,anion,electron affinity (kcal/mol)
C=Cc1cccc(C=C[CH]C(=O)O)c1,C=Cc1cccc(C=C[CH-]C(=O)O)c1,48.1
[CH2]S(=O)C(C=C)C(F)F,C=CC(C(F)F)S([CH2-])=O,50.5
C=C[C](C(F)F)S(C)=O,C=C[C-](C(F)F)S(C)=O,51.9
C=Cc1cccc(C=CCC([O])=O)c1,C=Cc1cccc(C=CCC(=O)[O-])c1,85.1